**Reaction energies, calculated (gas phase, 298.15 K, ±0.6 kcal/mol)**

| reaction | type | reaction enthalpy (kcal/mol) |
| --- | --- | --- |
| CN(C)CC(N)O + methane, C → CC(N)O + trimethylamine, CN(C)C | exchange of groups with methane | 6.0 |
| CN(C)CC(N)O + chlorine, ClCl → CN(C)C(Cl)C(N)O + hydrogen chloride, Cl | chlorination of a saturated carbon | -31.9 |
| CCOC1(F)CCC1 + methane, C → ethane, CC + COC1(F)CCC1 | exchange of groups with methane | 5.8 |
| CCOC1(F)CCC1 + chlorine, ClCl → CCOC1(F)CC(Cl)C1 + hydrogen chloride, Cl | chlorination of a saturated carbon | -30.5 |
| COC(=N)CN(C)C + chlorine, ClCl → COC(=N)C(Cl)N(C)C + hydrogen chloride, Cl | chlorination of a saturated carbon | -31.3 |
| COC(=N)CN(C)C + hydrogen, [H][H] → COC(N)CN(C)C | hydrogenation of the C=N bond | -11.3 |
| CP(C)CCN=[N+]=[N-] + acetylene, C#C → CP(C)CCn1ccnn1 | addition of acetylene to the azide | -67.2 |
| CP(C)CCN=[N+]=[N-] + hydrogen, [H][H] → CP(C)CCN + nitrogen, N#N | reduction of the azide with hydrogen | -75.8 |